**Conformers (calculated, gas phase, atoms numbered as in the SMILES, hydrogens last, machine-learned potential, ±0.1 kcal/mol)**

**CSCC(=O)[C@@H]1CC[C@@](NN)(O[C@H]2CCC[C@H]([Si](C)(C)C)CC2)C1**

conformer,shape,relative energy (kcal/mol)
1,C1-S2-C3-C4 -64°; S2-C3-C4-O5 109°; C3-C4-C6-C7 -132°; C8-C9-N10-N11 175°; C9-N10-N11-H36 -25°; hydrogen bond N11-H···O12 2.27 Å,0.00
2,C1-S2-C3-C4 62°; S2-C3-C4-O5 -125°; C3-C4-C6-C7 174°; C8-C9-N10-N11 49°; C9-N10-N11-H36 -37°,0.42
3,C1-S2-C3-C4 -68°; S2-C3-C4-O5 93°; C3-C4-C6-C7 -62°; C8-C9-N10-N11 -178°; C9-N10-N11-H36 88°,1.12
4,C1-S2-C3-C4 96°; S2-C3-C4-O5 129°; C3-C4-C6-C7 -77°; C8-C9-N10-N11 50°; C9-N10-N11-H36 -34°,2.82
5,C1-S2-C3-C4 63°; S2-C3-C4-O5 7°; C3-C4-C6-C7 -157°; C8-C9-N10-N11 -58°; C9-N10-N11-H36 -150°,3.34

**CSCC(=O)[C@@H]1CNCC[C@H]1SC**

conformer,shape,relative energy (kcal/mol)
1,C1-S2-C3-C4 67°; S2-C3-C4-O5 -105°; C3-C4-C6-C7 -120°; C10-C11-S12-C13 -77°; C4 on C6 equatorial; S12 on C11 equatorial,0.00
2,C1-S2-C3-C4 -63°; S2-C3-C4-O5 112°; C3-C4-C6-C7 -37°; C10-C11-S12-C13 -76°; C4 on C6 axial; S12 on C11 axial,1.09
3,C1-S2-C3-C4 -69°; S2-C3-C4-O5 86°; C3-C4-C6-C7 64°; C10-C11-S12-C13 74°; C4 on C6 equatorial; S12 on C11 equatorial,1.60
4,C1-S2-C3-C4 -64°; S2-C3-C4-O5 101°; C3-C4-C6-C7 103°; C10-C11-S12-C13 -73°; C4 on C6 equatorial; S12 on C11 equatorial,2.11
5,C1-S2-C3-C4 66°; S2-C3-C4-O5 0°; C3-C4-C6-C7 -118°; C10-C11-S12-C13 -76°; C4 on C6 equatorial; S12 on C11 equatorial,2.16

**CSCC(=O)C[C@@H]1CO[C@@H]2CCS[C@]12N**

conformer,shape,relative energy (kcal/mol)
1,C1-S2-C3-C4 -69°; S2-C3-C4-O5 95°; C3-C4-C6-C7 167°; C4-C6-C7-C8 -70°; S13-C14-N15-H31 52°,0.00
2,C1-S2-C3-C4 68°; S2-C3-C4-O5 -99°; C3-C4-C6-C7 97°; C4-C6-C7-C8 -170°; S13-C14-N15-H31 -59°; hydrogen bond N15-H···O5 2.17 Å,0.49
3,C1-S2-C3-C4 -71°; S2-C3-C4-O5 93°; C3-C4-C6-C7 164°; C4-C6-C7-C8 -74°; S13-C14-N15-H31 -67°,1.37
4,C1-S2-C3-C4 65°; S2-C3-C4-O5 7°; C3-C4-C6-C7 96°; C4-C6-C7-C8 -168°; S13-C14-N15-H31 -59°; hydrogen bond N15-H···O5 2.14 Å,2.52
5,C1-S2-C3-C4 -69°; S2-C3-C4-O5 9°; C3-C4-C6-C7 -178°; C4-C6-C7-C8 -67°; S13-C14-N15-H31 47°,2.90

**CSCC(=O)C[C@@H]1CO[C@H]2CCS[C@@]12N**

conformer,shape,relative energy (kcal/mol)
1,C1-S2-C3-C4 -68°; S2-C3-C4-O5 95°; C3-C4-C6-C7 161°; C4-C6-C7-C8 -74°; S13-C14-N15-H31 -53°,0.00
2,C1-S2-C3-C4 66°; S2-C3-C4-O5 -2°; C3-C4-C6-C7 -148°; C4-C6-C7-C8 -175°; S13-C14-N15-H31 -56°,0.26
3,C1-S2-C3-C4 -68°; S2-C3-C4-O5 96°; C3-C4-C6-C7 -98°; C4-C6-C7-C8 54°; S13-C14-N15-H31 -180°; hydrogen bond N15-H···O5 2.11 Å,1.53
4,C1-S2-C3-C4 -69°; S2-C3-C4-O5 95°; C3-C4-C6-C7 164°; C4-C6-C7-C8 -67°; S13-C14-N15-H31 -58°,1.88

**CSCC(=O)C[C@@H]1CO[C@H]2CCS[C@]12N**

conformer,shape,relative energy (kcal/mol)
1,C1-S2-C3-C4 -69°; S2-C3-C4-O5 94°; C3-C4-C6-C7 163°; C4-C6-C7-C8 -63°; S13-C14-N15-H31 172°,0.00
2,C1-S2-C3-C4 69°; S2-C3-C4-O5 -99°; C3-C4-C6-C7 -178°; C4-C6-C7-C8 -169°; S13-C14-N15-H31 -67°,0.17

**CSCC(=O)Cc1nn(C#N)c(C)c1C**

conformer,shape,relative energy (kcal/mol)
1,C1-S2-C3-C4 69°; S2-C3-C4-O5 -97°; C3-C4-C6-C7 82°; C4-C6-C7-N8 -98°,0.00
2,C1-S2-C3-C4 -71°; S2-C3-C4-O5 94°; C3-C4-C6-C7 168°; C4-C6-C7-N8 120°,0.09
3,C1-S2-C3-C4 -71°; S2-C3-C4-O5 87°; C3-C4-C6-C7 42°; C4-C6-C7-N8 -97°,0.16